**Bond lengths and angles, calculated (gas phase, atoms numbered as in the SMILES, hydrogens last)**

C[C@H](c1ccccc1)[C@H]1N(/C=N/O)CCN1B(O)O:

bond	length (Å)
C1-C2	1.525
C2-C3	1.507
C3:C4	1.397
C4:C5	1.391
C5:C6	1.391
C6:C7	1.390
C7:C8	1.390
C2-C9	1.547
C9-N10	1.461
N10-C11	1.367
C11=N12	1.281
N12-O13	1.420
N10-C14	1.460
C14-C15	1.522
C15-N16	1.458
N16-B17	1.411
B17-O18	1.371
B17-O19	1.378
C8:C3	1.395
N16-C9	1.445

angle	value (degrees)
C1-C2-C3	113.4
C1-C2-C9	111.1
C3-C2-C9	111.3
C2-C3-C4	121.7
C2-C3-C8	119.7
C4-C3-C8	118.5
C3-C4-C5	120.6
C4-C5-C6	120.3
C5-C6-C7	119.6
C6-C7-C8	120.0
C7-C8-C3	121.0
C2-C9-N10	112.7
C2-C9-N16	113.2
N10-C9-N16	103.3

C[C@H](c1ccccc1)[C@H]1N(/C=N\O)CCN1B(O)O:

bond	length (Å)
C1-C2	1.521
C2-C3	1.511
C3:C4	1.394
C4:C5	1.392
C5:C6	1.389
C6:C7	1.392
C7:C8	1.391
C2-C9	1.549
C9-N10	1.464
N10-C11	1.358
C11=N12	1.286
N12-O13	1.423
N10-C14	1.456
C14-C15	1.522
C15-N16	1.456
N16-B17	1.420
B17-O18	1.370
B17-O19	1.374
C8:C3	1.400
N16-C9	1.450

angle	value (degrees)
C1-C2-C3	114.1
C1-C2-C9	112.7
C3-C2-C9	108.0
C2-C3-C4	122.9
C2-C3-C8	118.7
C4-C3-C8	118.3
C3-C4-C5	120.8
C4-C5-C6	120.4
C5-C6-C7	119.4
C6-C7-C8	120.0
C7-C8-C3	121.1
C2-C9-N10	111.6
C2-C9-N16	114.3
N10-C9-N16	102.6

C[C@H](c1ccccc1)[C@@H]1N(/C=N/O)CCN1B(O)O:

bond	length (Å)
C1-C2	1.524
C2-C3	1.509
C3:C4	1.397
C4:C5	1.390
C5:C6	1.391
C6:C7	1.390
C7:C8	1.391
C2-C9	1.546
C9-N10	1.463
N10-C11	1.359
C11=N12	1.283
N12-O13	1.423
N10-C14	1.451
C14-C15	1.522
C15-N16	1.461
N16-B17	1.409
B17-O18	1.378
B17-O19	1.379
C8:C3	1.395
N16-C9	1.449

angle	value (degrees)
C1-C2-C3	113.9
C1-C2-C9	110.3
C3-C2-C9	111.3
C2-C3-C4	119.8
C2-C3-C8	121.8
C4-C3-C8	118.3
C3-C4-C5	121.0
C4-C5-C6	120.1
C5-C6-C7	119.5
C6-C7-C8	120.3
C7-C8-C3	120.8
C2-C9-N10	111.0
C2-C9-N16	114.8
N10-C9-N16	102.7

C[C@H](c1ccccc1)[C@@H]1N(/C=N\O)CCN1B(O)O:

bond	length (Å)
C1-C2	1.522
C2-C3	1.510
C3:C4	1.397
C4:C5	1.389
C5:C6	1.391
C6:C7	1.389
C7:C8	1.392
C2-C9	1.545
C9-N10	1.469
N10-C11	1.376
C11=N12	1.281
N12-O13	1.418
N10-C14	1.467
C14-C15	1.520
C15-N16	1.450
N16-B17	1.411
B17-O18	1.376
B17-O19	1.373
C8:C3	1.394
N16-C9	1.451

angle	value (degrees)
C1-C2-C3	114.2
C1-C2-C9	112.0
C3-C2-C9	109.3
C2-C3-C4	118.9
C2-C3-C8	122.6
C4-C3-C8	118.4
C3-C4-C5	121.0
C4-C5-C6	120.0
C5-C6-C7	119.5
C6-C7-C8	120.3
C7-C8-C3	120.7
C2-C9-N10	112.3
C2-C9-N16	113.0
N10-C9-N16	103.8

C=C/C(C=O)=C(/C)CC(=O)c1cc(N(N)C=C)sc1OC(F)(F)F:

bond	length (Å)
C1=C2	1.335
C2-C3	1.478
C3-C4	1.482
C4=O5	1.212
C3=C6	1.355
C6-C7	1.503
C6-C8	1.501
C8-C9	1.517
C9=O10	1.214
C9-C11	1.486
C11:C12	1.431
C12:C13	1.363
C13-N14	1.385
N14-N15	1.396
N14-C16	1.383
C16=C17	1.338
C13:S18	1.733
S18:C19	1.729
C19-O20	1.381
O20-C21	1.358
C21-F22	1.318
C21-F23	1.328
C21-F24	1.329
C19:C11	1.366

angle	value (degrees)
C1-C2-C3	125.8
C2-C3-C4	112.9
C2-C3-C6	125.2
C4-C3-C6	121.8
C3-C4-O5	126.6
C3-C6-C7	123.2
C3-C6-C8	121.8
C7-C6-C8	115.0
C6-C8-C9	111.8
C8-C9-O10	121.8
C8-C9-C11	119.0
O10-C9-C11	119.2
C9-C11-C12	120.3
C9-C11-C19	128.5

C[Si](C)(CNN)c1n[nH]c(F)c1Cl:

bond	length (Å)
C1-Si2	1.864
Si2-C3	1.860
Si2-C4	1.879
C4-N5	1.459
N5-N6	1.429
Si2-C7	1.878
C7:N8	1.340
N8:N9	1.351
N9:C10	1.343
C10-F11	1.315
C10:C12	1.367
C12-Cl13	1.708
C12:C7	1.418

angle	value (degrees)
C1-Si2-C3	111.3
C1-Si2-C4	110.0
C1-Si2-C7	108.7
C3-Si2-C4	111.0
C3-Si2-C7	109.0
C4-Si2-C7	106.7
Si2-C4-N5	111.8
C4-N5-N6	113.7
Si2-C7-N8	120.4
Si2-C7-C12	130.0
N8-C7-C12	109.6
C7-N8-N9	106.0
N8-N9-C10	111.5
N9-C10-F11	121.1